Relaxed molecules, computed positions (Å). Atoms in the order of the SMILES, hydrogens last

C=C[C@@H](S/C=C/c1cccs1)C1CCC1

Bonds of each atom but hydrogen, with their lengths:
C1: C2 1.333, H16 1.081, H17 1.081
C2: C1 1.333, C3 1.492, H18 1.085
C3: C2 1.492, S4 1.830, C12 1.516, H19 1.093
S4: C3 1.830, C5 1.743
C5: S4 1.743, C6 1.342, H20 1.087
C6: C5 1.342, C7 1.450, H21 1.084
C7: C6 1.450, C8 1.374, S11 1.726
C8: C7 1.374, C9 1.420, H22 1.079
C9: C8 1.420, C10 1.366, H23 1.078
C10: C9 1.366, S11 1.714, H24 1.075
S11: C7 1.726, C10 1.714
C12: C3 1.516, C13 1.546, C15 1.545, H25 1.093
C13: C12 1.546, C14 1.544, H26 1.091, H27 1.087
C14: C13 1.544, C15 1.545, H28 1.089, H29 1.088
C15: C12 1.545, C14 1.545, H30 1.086, H31 1.091

Angles: C1–C2–C3 124°, C2–C3–S4 111°, C2–C3–C12 112°, S4–C3–C12 107°, C3–S4–C5 101°, S4–C5–C6 122°, C5–C6–C7 125°, C6–C7–C8 127°, C6–C7–S11 123°, C8–C7–S11 110°, C7–C8–C9 113°, C8–C9–C10 112°, C9–C10–S11 112°, C7–S11–C10 92°, C3–C12–C13 118°, C3–C12–C15 119°, C13–C12–C15 88°, C12–C13–C14 88°, C13–C14–C15 88°, C12–C15–C14 88°

C3 [C@@H]: H19, S4, C12 clockwise seen from C2
C5=C6 E: S4 and C7 on opposite sides

Positions:
C1 1.654 -2.121 -0.520
C2 0.378 -2.112 -0.134
C3 -0.185 -1.145 0.853
S4 -1.405 -0.037 0.057
C5 -0.406 0.742 -1.140
C6 -0.590 2.018 -1.513
C7 0.119 2.673 -2.595
C8 0.074 4.008 -2.916
C9 0.896 4.346 -4.023
C10 1.552 3.261 -4.532
S11 1.170 1.828 -3.673
C12 -0.910 -1.846 1.985
C13 -0.065 -2.692 2.965
C14 -0.978 -2.190 4.104
C15 -1.395 -1.014 3.193
H16 2.361 -1.405 -0.124
H17 2.020 -2.842 -1.237
H18 -0.325 -2.827 -0.548
H19 0.611 -0.520 1.265
H20 0.337 0.113 -1.623
H21 -1.319 2.628 -0.992
H22 -0.530 4.714 -2.367
H23 0.995 5.342 -4.423
H24 2.231 3.225 -5.365
H25 -1.731 -2.444 1.581
H26 0.941 -2.280 3.053
H27 0.004 -3.762 2.787
H28 -1.810 -2.871 4.274
H29 -0.515 -1.952 5.059
H30 -2.431 -0.688 3.207
H31 -0.747 -0.149 3.341

C1=C(c2ccco2)C[C@@H]1c1ccccc1

Bonds of each atom but hydrogen, with their lengths:
C1: C2 1.346, C9 1.517, H16 1.081
C2: C1 1.346, C3 1.438, C8 1.512
C3: C2 1.438, C4 1.363, O7 1.367
C4: C3 1.363, C5 1.426, H17 1.077
C5: C4 1.426, C6 1.357, H18 1.075
C6: C5 1.357, O7 1.357, H19 1.074
O7: C3 1.367, C6 1.357
C8: C2 1.512, C9 1.573, H20 1.089, H21 1.090
C9: C1 1.517, C8 1.573, C10 1.502, H22 1.092
C10: C9 1.502, C11 1.397, C15 1.393
C11: C10 1.397, C12 1.389, H23 1.082
C12: C11 1.389, C13 1.393, H24 1.081
C13: C12 1.393, C14 1.388, H25 1.081
C14: C13 1.388, C15 1.393, H26 1.081
C15: C10 1.393, C14 1.393, H27 1.082

Angles: C2–C1–C9 94°, C1–C2–C3 135°, C1–C2–C8 94°, C3–C2–C8 131°, C2–C3–C4 134°, C2–C3–O7 116°, C4–C3–O7 110°, C3–C4–C5 107°, C4–C5–C6 106°, C5–C6–O7 111°, C3–O7–C6 107°, C2–C8–C9 86°, C1–C9–C8 85°, C1–C9–C10 118°, C8–C9–C10 116°, C9–C10–C11 121°, C9–C10–C15 121°, C11–C10–C15 119°, C10–C11–C12 121°, C11–C12–C13 120°, C12–C13–C14 120°, C13–C14–C15 120°, C10–C15–C14 121°

Positions:
C1 -0.992 -0.520 0.869
C2 -1.389 0.509 0.097
C3 -2.527 0.777 -0.741
C4 -3.678 0.104 -1.023
C5 -4.403 0.911 -1.949
C6 -3.642 2.015 -2.160
O7 -2.497 1.954 -1.435
C8 -0.180 1.359 0.418
C9 0.279 0.165 1.333
C10 1.586 -0.483 0.977
C11 1.788 -1.024 -0.295
C12 3.005 -1.600 -0.636
C13 4.041 -1.650 0.294
C14 3.850 -1.119 1.562
C15 2.629 -0.539 1.899
H16 -1.404 -1.495 1.089
H17 -3.969 -0.849 -0.614
H18 -5.359 0.704 -2.395
H19 -3.768 2.893 -2.765
H20 -0.384 2.293 0.940
H21 0.489 1.549 -0.421
H22 0.277 0.430 2.392
H23 0.983 -0.993 -1.018
H24 3.146 -2.013 -1.625
H25 4.987 -2.100 0.028
H26 4.648 -1.153 2.291
H27 2.485 -0.126 2.889

O=CCOC(=O)/C=C/c1ccc([N+](=O)[O-])cc1

Bonds of each atom but hydrogen, with their lengths:
O1: C2 1.201
C2: O1 1.201, C3 1.510, H18 1.106
C3: C2 1.510, O4 1.413, H19 1.091, H20 1.089
O4: C3 1.413, C5 1.353
C5: O4 1.353, O6 1.204, C7 1.474
O6: C5 1.204
C7: C5 1.474, C8 1.339, H21 1.080
C8: C7 1.339, C9 1.463, H22 1.084
C9: C8 1.463, C10 1.400, C17 1.397
C10: C9 1.400, C11 1.384, H23 1.081
C11: C10 1.384, C12 1.389, H24 1.078
C12: C11 1.389, N13 1.468, C16 1.384
N13: C12 1.468, O14 1.222, O15 1.222
O14: N13 1.222
O15: N13 1.222
C16: C12 1.384, C17 1.389, H25 1.078
C17: C9 1.397, C16 1.389, H26 1.082

Angles: O1–C2–C3 124°, C2–C3–O4 112°, C3–O4–C5 114°, O4–C5–O6 123°, O4–C5–C7 111°, O6–C5–C7 126°, C5–C7–C8 119°, C7–C8–C9 126°, C8–C9–C10 123°, C8–C9–C17 118°, C10–C9–C17 119°, C9–C10–C11 121°, C10–C11–C12 119°, C11–C12–N13 119°, C11–C12–C16 122°, N13–C12–C16 119°, C12–N13–O14 118°, C12–N13–O15 118°, O14–N13–O15 125°, C12–C16–C17 118°, C9–C17–C16 121°

C7=C8 E: C5 and C9 on opposite sides

Positions:
O1 -2.453 -3.940 -1.760
C2 -2.961 -4.401 -0.774
C3 -2.484 -4.121 0.631
O4 -1.390 -3.227 0.650
C5 -1.726 -1.940 0.404
O6 -2.864 -1.566 0.280
C7 -0.521 -1.094 0.336
C8 -0.652 0.217 0.099
C9 0.432 1.194 -0.002
C10 1.784 0.830 0.023
C11 2.778 1.789 -0.062
C12 2.408 3.123 -0.174
N13 3.460 4.143 -0.257
O14 4.620 3.760 -0.238
O15 3.110 5.311 -0.340
C16 1.083 3.522 -0.211
C17 0.100 2.545 -0.126
H18 -3.827 -5.086 -0.831
H19 -3.321 -3.736 1.216
H20 -2.135 -5.051 1.078
H21 0.430 -1.584 0.481
H22 -1.660 0.596 -0.024
H23 2.066 -0.210 0.104
H24 3.823 1.526 -0.044
H25 0.840 4.568 -0.304
H26 -0.942 2.834 -0.154

CC(=O)[C@@](N)(C#N)CS(C)(=O)=O

Bonds of each atom but hydrogen, with their lengths:
C1: C2 1.494, H13 1.085, H14 1.088, H15 1.089
C2: C1 1.494, O3 1.207, C4 1.560
O3: C2 1.207
C4: C2 1.560, N5 1.451, C6 1.475, C8 1.540
N5: C4 1.451, H16 1.012, H17 1.012
C6: C4 1.475, N7 1.155
N7: C6 1.155
C8: C4 1.540, S9 1.801, H18 1.088, H19 1.089
S9: C8 1.801, C10 1.760, O11 1.442, O12 1.431
C10: S9 1.760, H20 1.087, H21 1.088, H22 1.086
O11: S9 1.442
O12: S9 1.431

Angles: C1–C2–O3 124°, C1–C2–C4 117°, O3–C2–C4 119°, C2–C4–N5 111°, C2–C4–C6 105°, C2–C4–C8 110°, N5–C4–C6 108°, N5–C4–C8 116°, C6–C4–C8 107°, C4–C6–N7 179°, C4–C8–S9 113°, C8–S9–C10 105°, C8–S9–O11 108°, C8–S9–O12 107°, C10–S9–O11 108°, C10–S9–O12 108°, O11–S9–O12 120°

Positions:
C1 0.809 -2.506 0.324
C2 0.535 -1.088 0.705
O3 1.331 -0.373 1.264
C4 -0.885 -0.525 0.388
N5 -1.476 -1.227 -0.736
C6 -1.697 -0.825 1.582
N7 -2.334 -1.043 2.521
C8 -0.818 1.009 0.266
S9 0.214 1.553 -1.106
C10 1.612 2.316 -0.356
O11 0.671 0.376 -1.802
O12 -0.519 2.555 -1.818
H13 1.736 -2.823 0.791
H14 -0.021 -3.147 0.612
H15 0.896 -2.566 -0.760
H16 -2.458 -1.000 -0.825
H17 -1.000 -0.955 -1.587
H18 -1.808 1.410 0.060
H19 -0.427 1.458 1.178
H20 1.278 3.188 0.200
H21 2.248 2.618 -1.186
H22 2.112 1.594 0.283

O=Cc1cccnc1OC(F)(F)F

Bonds of each atom but hydrogen, with their lengths:
O1: C2 1.210
C2: O1 1.210, C3 1.483, H14 1.096
C3: C2 1.483, C4 1.389, C8 1.399
C4: C3 1.389, C5 1.387, H15 1.081
C5: C4 1.387, C6 1.387, H16 1.079
C6: C5 1.387, N7 1.339, H17 1.081
N7: C6 1.339, C8 1.313
C8: C3 1.399, N7 1.313, O9 1.375
O9: C8 1.375, C10 1.365
C10: O9 1.365, F11 1.323, F12 1.321, F13 1.323
F11: C10 1.323
F12: C10 1.321
F13: C10 1.323

Angles: O1–C2–C3 122°, C2–C3–C4 120°, C2–C3–C8 123°, C4–C3–C8 117°, C3–C4–C5 119°, C4–C5–C6 118°, C5–C6–N7 124°, C6–N7–C8 117°, C3–C8–N7 125°, C3–C8–O9 115°, N7–C8–O9 119°, C8–O9–C10 120°, O9–C10–F11 106°, O9–C10–F12 113°, O9–C10–F13 112°, F11–C10–F12 108°, F11–C10–F13 108°, F12–C10–F13 109°

Positions:
O1 -0.609 -0.469 3.322
C2 -0.143 0.109 2.366
C3 -0.335 -0.380 0.979
C4 -1.062 -1.538 0.735
C5 -1.229 -1.977 -0.570
C6 -0.657 -1.231 -1.590
N7 0.048 -0.112 -1.383
C8 0.190 0.279 -0.138
O9 0.903 1.423 0.131
C10 1.465 2.138 -0.887
F11 2.079 3.161 -0.315
F12 0.566 2.609 -1.732
F13 2.363 1.438 -1.561
H14 0.446 1.026 2.486
H15 -1.479 -2.068 1.580
H16 -1.786 -2.873 -0.797
H17 -0.759 -1.533 -2.623

N#CCCC=C=COC(F)(F)F

Bonds of each atom but hydrogen, with their lengths:
N1: C2 1.156
C2: N1 1.156, C3 1.464
C3: C2 1.464, C4 1.527, H13 1.091, H14 1.088
C4: C3 1.527, C5 1.503, H15 1.092, H16 1.091
C5: C4 1.503, C6 1.307, H17 1.085
C6: C5 1.307, C7 1.304
C7: C6 1.304, O8 1.393, H18 1.078
O8: C7 1.393, C9 1.348
C9: O8 1.348, F10 1.318, F11 1.336, F12 1.330
F10: C9 1.318
F11: C9 1.336
F12: C9 1.330

Angles: N1–C2–C3 179°, C2–C3–C4 112°, C3–C4–C5 114°, C4–C5–C6 124°, C5–C6–C7 176°, C6–C7–O8 127°, C7–O8–C9 118°, O8–C9–F10 107°, O8–C9–F11 112°, O8–C9–F12 113°, F10–C9–F11 108°, F10–C9–F12 108°, F11–C9–F12 107°

Positions:
N1 0.271 -3.163 0.982
C2 -0.408 -2.229 1.030
C3 -1.260 -1.042 1.117
C4 -0.589 0.093 1.887
C5 0.638 0.641 1.213
C6 1.047 0.268 0.029
C7 1.432 -0.192 -1.129
O8 1.069 0.300 -2.381
C9 0.190 1.321 -2.438
F10 -0.011 1.599 -3.711
F11 -0.987 1.012 -1.886
F12 0.635 2.418 -1.832
H13 -1.500 -0.719 0.103
H14 -2.190 -1.326 1.605
H15 -0.321 -0.247 2.889
H16 -1.311 0.901 2.014
H17 1.196 1.400 1.752
H18 2.097 -1.032 -1.247